Calculated heats of reaction (gas phase, 298.15 K, ±0.03 eV)

| reaction | type | heat of reaction (eV) | ΔG (eV) | log10 K |
| --- | --- | --- | --- | --- |
| C1CC2CCOC2O1 + ClCl → ClC1COC2OCCC12 + Cl | chlorination of a saturated carbon | -1.277 | -1.255 | 21.2 |
| CC(=O)C1CCOCN1 + NO → CC(=NO)C1CCOCN1 + O | oxime formation | -0.478 | -0.409 | 6.9 |
| OB(O)C=CC1CC1 + [H][H] → CC(C)C=CB(O)O | opening of the three-membered ring with hydrogen | -1.615 | -1.286 | 21.7 |